# Isomers (computed, gas phase, 298.15 K)

## C15H21BrN4O3S (±0.015 eV)

isomer: relative enthalpy (eV)
CN(C)c1ccc(NS(=O)(=O)[C@H]2C[C@H]3C[C@]3(/C=N\O)[C@@H](Br)N2)cc1: 1.474
CN(C)c1ccc(NS(=O)(=O)[C@H]2C[C@@H]3C[C@]3(/C=N/O)[C@H](Br)N2)cc1: 0.001
CN(C)c1ccc(NS(=O)(=O)[C@H]2C[C@H]3C[C@@]3(/C=N\O)[C@H](Br)N2)cc1: 0.000

## C2H3NO2 (±0.007 eV)

O=C/C=N\O: 0.135
O=C/C=N/O: 0.000

## C4H7BrN2O2 (±0.008 eV)

CN(/C=C\Br)C[N+](=O)[O-]: 0.083
CN(/C=C/Br)C[N+](=O)[O-]: 0.000

## C7H13NO2S (±0.009 eV)

COC(=O)[C@H]1C[C@H](N)[C@H](S)C1: 0.016
COC(=O)[C@H]1C[C@@H](N)[C@H](S)C1: 0.014
COC(=O)[C@H]1C[C@H](N)[C@@H](S)C1: 0.009
COC(=O)[C@@H]1C[C@H](N)[C@H](S)C1: 0.000

## C3H7BrS (±0.011 eV)

CSCCBr: 0.189
C[C@H](Br)CS: 0.000

## C13H19F3O2S (±0.013 eV)

C=C(CCO)C(=O)[C@]1(C(F)F)CCC[C@](F)(SC)C1: 0.007
C=C(CCO)C(=O)[C@]1(C(F)F)CCC[C@@](F)(SC)C1: 0.000

## C12H20ClNO4S (±0.013 eV)

CS(=O)(=O)[C@H]1C[C@H]2[C@H]1CC[C@]1(Cl)[C@@H](CO)OCN[C@H]21: 0.486
CS(=O)(=O)[C@H]1C[C@@H]2[C@H]1CC[C@]1(Cl)[C@@H](CO)OCN[C@H]21: 0.223
CS(=O)(=O)[C@H]1C[C@H]2[C@@H]1CC[C@]1(Cl)[C@H](CO)OCN[C@H]21: 0.173
CS(=O)(=O)[C@H]1C[C@H]2[C@@H]1CC[C@]1(Cl)[C@@H](CO)OCN[C@@H]21: 0.000

## C7H7F (±0.008 eV)

C#C/C=C\C(=C)CF: 0.034
C#C/C=C/C(=C)CF: 0.000